Vibrations, computed (gas phase, harmonic):

**C[S@@](=O)c1ccc(C2CCC2)[nH]1, C9H13NOS**

Harmonic vibrations (cm^-1): 29, 46, 77, 93, 137, 159, 227, 261, 286, 343, 363, 395, 421, 496, 577, 595, 636, 691, 700, 718, 783, 792, 853, 863, 916, 939, 947, 949, 962, 975, 989, 1034, 1036, 1051, 1088, 1124, 1161, 1205, 1237, 1252, 1254, 1257, 1274, 1283, 1291, 1329, 1354, 1436, 1451, 1457, 1466, 1485, 1493, 1504, 1519, 1608, 3042, 3056, 3059, 3072, 3076, 3119, 3122, 3138, 3153, 3157, 3242, 3257, 3612
Zero-point energy: 130.0 kcal/mol
Entropy at 298.15 K (vibrations below 60 cm^-1 counted as 60): 457.4 J/(mol K)
Rotational constants (GHz): 1.651, 0.452, 0.400

**COC(=O)/C=C/CCl, C5H7ClO2**

Harmonic vibrations (cm^-1): 56, 91, 105, 152, 208, 209, 233, 323, 439, 520, 684, 722, 769, 842, 953, 955, 1004, 1017, 1066, 1186, 1205, 1208, 1228, 1305, 1321, 1356, 1474, 1479, 1496, 1508, 1721, 1782, 3067, 3076, 3125, 3149, 3159, 3183, 3224
Zero-point energy: 72.3 kcal/mol
Entropy at 298.15 K (vibrations below 60 cm^-1 counted as 60): 396.4 J/(mol K)
Rotational constants (GHz): 4.803, 0.662, 0.586

**Cc1ccc(C2=CCCC2)cc1, C12H14**

Harmonic vibrations (cm^-1): 20, 50, 72, 132, 164, 208, 302, 307, 334, 412, 425, 470, 538, 590, 636, 650, 723, 797, 815, 832, 843, 850, 876, 909, 930, 962, 978, 984, 1003, 1010, 1039, 1058, 1064, 1068, 1133, 1155, 1205, 1216, 1244, 1245, 1269, 1301, 1317, 1333, 1336, 1344, 1370, 1417, 1441, 1489, 1493, 1497, 1500, 1512, 1555, 1612, 1662, 1674, 3015, 3017, 3037, 3055, 3077, 3080, 3103, 3113, 3126, 3168, 3169, 3189, 3192, 3196
Zero-point energy: 141.4 kcal/mol
Entropy at 298.15 K (vibrations below 60 cm^-1 counted as 60): 433.4 J/(mol K)
Rotational constants (GHz): 3.174, 0.460, 0.410

**NC(=O)C#CCC=O, C5H5NO2**

Harmonic vibrations (cm^-1): 25, 55, 112, 154, 158, 178, 340, 358, 434, 571, 574, 670, 714, 754, 795, 897, 1044, 1095, 1103, 1237, 1339, 1375, 1416, 1446, 1621, 1756, 1794, 2317, 2947, 3036, 3073, 3607, 3752
Zero-point energy: 58.2 kcal/mol
Entropy at 298.15 K (vibrations below 60 cm^-1 counted as 60): 394.7 J/(mol K)
Rotational constants (GHz): 5.184, 0.922, 0.786